Enthalpies of homolysis of CNC1CC(O)CC1Cl, calculated (isolated molecules, 298.15 K, some bonds left out, machine-learned potential, ±2 kJ/mol)

bond: radicals formed; enthalpy of homolysis (kJ/mol)
- C-N: [CH3] + [NH]C1CC(O)CC1Cl; 352
- C-N: C[NH] + OC1C[CH]C(Cl)C1; 342
- C-O: CNC1C[CH]CC1Cl + [OH]; 396
- C-Cl: CNC1[CH]CC(O)C1 + [Cl]; 349
- C-H: [CH2]NC1CC(O)CC1Cl + [H]; 396
- N-H: C[N]C1CC(O)CC1Cl + [H]; 403
- C-H: CNC1[CH]C(O)CC1Cl + [H]; 416
- C-H: CNC1C[C](O)CC1Cl + [H]; 401
- O-H: CNC1CC([O])CC1Cl + [H]; 448
- C-H: CNC1CC(O)[CH]C1Cl + [H]; 412
- C-H: CNC1CC(O)C[C]1Cl + [H]; 396